## Acidities of N#CC1CN(C2CC2)CCO1, calculated (gas phase, 298.15 K, ±0.5 kcal/mol)

| ion formed | atom | deprotonation enthalpy (kcal/mol) |
| --- | --- | --- |
| N#C[C-]1CN(C2CC2)CCO1 | C | 372.4 |